**Computed bond strengths (gas phase, 298.15 K, from a machine-learned potential, ±0.6 kcal/mol)**

**CNC(=O)c1cccc(C(=O)OC)c1**

bond  radicals formed                     bond dissociation enthalpy (kcal/mol)
C-O   CNC(=O)c1cccc(C([O])=O)c1 + [CH3]   88.2
C-H   [CH2]NC(=O)c1cccc(C(=O)OC)c1 + [H]  93.3
C-N   [CH3] + COC(=O)c1cccc(C([NH])=O)c1  93.9
C-N   C[NH] + COC(=O)c1cccc([C]=O)c1      96.9
C-H   [CH2]OC(=O)c1cccc(C(=O)NC)c1 + [H]  99.3
C-O   CNC(=O)c1cccc([C]=O)c1 + C[O]       101.0
C-C   CN[C]=O + COC(=O)c1c[c]ccc1         101.6
N-H   C[N]C(=O)c1cccc(C(=O)OC)c1 + [H]    106.3
C-C   CNC(=O)c1c[c]ccc1 + CO[C]=O         108.2
C-H   CNC(=O)c1[c]ccc(C(=O)OC)c1 + [H]    111.5
C-H   CNC(=O)c1[c]c(C(=O)OC)ccc1 + [H]    111.8
C-H   CNC(=O)c1c[c]cc(C(=O)OC)c1 + [H]    113.1
C-H   CNC(=O)c1cc[c]c(C(=O)OC)c1 + [H]    113.9

**CNC(=O)c1cccc(C(C)C)c1**

bond  radicals formed                   bond dissociation enthalpy (kcal/mol)
C-C   C[CH]c1cccc(C(=O)NC)c1 + [CH3]    76.9
C-H   CNC(=O)c1cccc([C](C)C)c1 + [H]    91.3
C-N   [CH3] + CC(C)c1cccc(C([NH])=O)c1  93.1
C-H   [CH2]NC(=O)c1cccc(C(C)C)c1 + [H]  93.3
C-N   C[NH] + CC(C)c1cccc([C]=O)c1      96.0
C-C   CN[C]=O + CC(C)c1c[c]ccc1         101.1
C-C   CNC(=O)c1c[c]ccc1 + C[CH]C        101.2
C-H   [CH2]C(C)c1cccc(C(=O)NC)c1 + [H]  101.7
N-H   C[N]C(=O)c1cccc(C(C)C)c1 + [H]    105.8
C-H   CNC(=O)c1[c]c(C(C)C)ccc1 + [H]    110.2
C-H   CNC(=O)c1[c]ccc(C(C)C)c1 + [H]    110.9
C-H   CNC(=O)c1cc[c]c(C(C)C)c1 + [H]    112.3
C-H   CNC(=O)c1c[c]cc(C(C)C)c1 + [H]    112.6

**CNC(=O)c1cccc(C(F)(F)F)c1**

bond  radicals formed                      bond dissociation enthalpy (kcal/mol)
C-H   [CH2]NC(=O)c1cccc(C(F)(F)F)c1 + [H]  93.6
C-N   [CH3] + [NH]C(=O)c1cccc(C(F)(F)F)c1  93.9
C-N   C[NH] + O=[C]c1cccc(C(F)(F)F)c1      97.1
C-C   CN[C]=O + FC(F)(F)c1c[c]ccc1         101.3
N-H   C[N]C(=O)c1cccc(C(F)(F)F)c1 + [H]    106.1
C-C   CNC(=O)c1c[c]ccc1 + F[C](F)F         110.3
C-H   CNC(=O)c1[c]ccc(C(F)(F)F)c1 + [H]    111.5
C-H   CNC(=O)c1[c]c(C(F)(F)F)ccc1 + [H]    112.1
C-H   CNC(=O)c1c[c]cc(C(F)(F)F)c1 + [H]    113.5
C-H   CNC(=O)c1cc[c]c(C(F)(F)F)c1 + [H]    114.4
C-F   CNC(=O)c1cccc([C](F)F)c1 + [F]       119.4

**CNC(=O)c1cccc(C(N)=O)c1**

bond  radicals formed                    bond dissociation enthalpy (kcal/mol)
C-H   [CH2]NC(=O)c1cccc(C(N)=O)c1 + [H]  93.3
C-N   [CH3] + [NH]C(=O)c1cccc(C(N)=O)c1  93.8
C-N   C[NH] + NC(=O)c1cccc([C]=O)c1      96.9
C-N   CNC(=O)c1cccc([C]=O)c1 + [NH2]     98.7
C-C   CNC(=O)c1c[c]ccc1 + N[C]=O         101.1
C-C   CN[C]=O + NC(=O)c1c[c]ccc1         101.8
N-H   C[N]C(=O)c1cccc(C(N)=O)c1 + [H]    106.1
C-H   CNC(=O)c1[c]c(C(N)=O)ccc1 + [H]    110.3
N-H   CNC(=O)c1cccc(C([NH])=O)c1 + [H]   110.9
C-H   CNC(=O)c1[c]ccc(C(N)=O)c1 + [H]    111.0
C-H   CNC(=O)c1cc[c]c(C(N)=O)c1 + [H]    111.1
C-H   CNC(=O)c1c[c]cc(C(N)=O)c1 + [H]    113.0

**CNC(=O)c1cccc(C2CC2)c1**

bond  radicals formed                   bond dissociation enthalpy (kcal/mol)
C-H   [CH2]NC(=O)c1cccc(C2CC2)c1 + [H]  93.2
C-N   [CH3] + [NH]C(=O)c1cccc(C2CC2)c1  93.3
C-N   C[NH] + O=[C]c1cccc(C2CC2)c1      96.0
C-H   CNC(=O)c1cccc([C]2CC2)c1 + [H]    98.1
C-C   CN[C]=O + [c]1cccc(C2CC2)c1       101.3
N-H   C[N]C(=O)c1cccc(C2CC2)c1 + [H]    105.8
C-H   CNC(=O)c1cccc(C2[CH]C2)c1 + [H]   108.3
C-H   CNC(=O)c1[c]ccc(C2CC2)c1 + [H]    111.1
C-H   CNC(=O)c1[c]c(C2CC2)ccc1 + [H]    111.2
C-H   CNC(=O)c1cc[c]c(C2CC2)c1 + [H]    112.5
C-H   CNC(=O)c1c[c]cc(C2CC2)c1 + [H]    112.7
C-C   CNC(=O)c1c[c]ccc1 + [CH]1CC1      113.2

**CNC(=O)c1cccc(C=O)c1**

bond  radicals formed                 bond dissociation enthalpy (kcal/mol)
C-H   CNC(=O)c1cccc([C]=O)c1 + [H]    91.3
C-H   [CH2]NC(=O)c1cccc(C=O)c1 + [H]  93.4
C-N   [CH3] + [NH]C(=O)c1cccc(C=O)c1  94.0
C-N   C[NH] + O=[C]c1cccc(C=O)c1      97.1
C-C   CNC(=O)c1c[c]ccc1 + [CH]=O      99.3
C-C   CN[C]=O + O=Cc1c[c]ccc1         101.4
N-H   C[N]C(=O)c1cccc(C=O)c1 + [H]    106.3
C-H   CNC(=O)c1[c]ccc(C=O)c1 + [H]    111.3
C-H   CNC(=O)c1[c]c(C=O)ccc1 + [H]    112.0
C-H   CNC(=O)c1c[c]cc(C=O)c1 + [H]    113.2
C-H   CNC(=O)c1cc[c]c(C=O)c1 + [H]    113.6

**CNC(=O)c1cccc(CO)c1**

bond  radicals formed                bond dissociation enthalpy (kcal/mol)
C-O   [CH2]c1cccc(C(=O)NC)c1 + [OH]  81.6
C-H   CNC(=O)c1cccc([CH]O)c1 + [H]   83.1
C-H   [CH2]NC(=O)c1cccc(CO)c1 + [H]  93.3
C-N   [CH3] + [NH]C(=O)c1cccc(CO)c1  93.3
C-N   C[NH] + O=[C]c1cccc(CO)c1      96.2
C-C   CNC(=O)c1c[c]ccc1 + [CH2]O     99.4
C-C   CN[C]=O + OCc1c[c]ccc1         101.1
O-H   CNC(=O)c1cccc(C[O])c1 + [H]    105.0
N-H   C[N]C(=O)c1cccc(CO)c1 + [H]    105.9
C-H   CNC(=O)c1[c]ccc(CO)c1 + [H]    111.0
C-H   CNC(=O)c1[c]c(CO)ccc1 + [H]    111.3
C-H   CNC(=O)c1c[c]cc(CO)c1 + [H]    112.7
C-H   CNC(=O)c1cc[c]c(CO)c1 + [H]    112.9

**CNC(=O)c1cccc(Cc2ccccc2)c1**

bond  radicals formed                       bond dissociation enthalpy (kcal/mol)
C-H   CNC(=O)c1cccc([CH]c2ccccc2)c1 + [H]   83.7
C-C   [CH2]c1cccc(C(=O)NC)c1 + [c]1ccccc1   91.2
C-C   CNC(=O)c1c[c]ccc1 + [CH2]c1ccccc1     91.3
C-H   [CH2]NC(=O)c1cccc(Cc2ccccc2)c1 + [H]  93.2
C-N   [CH3] + [NH]C(=O)c1cccc(Cc2ccccc2)c1  93.4
C-N   C[NH] + O=[C]c1cccc(Cc2ccccc2)c1      96.3
C-C   CN[C]=O + [c]1cccc(Cc2ccccc2)c1       101.5
N-H   C[N]C(=O)c1cccc(Cc2ccccc2)c1 + [H]    106.1
C-H   CNC(=O)c1[c]c(Cc2ccccc2)ccc1 + [H]    110.7
C-H   CNC(=O)c1[c]ccc(Cc2ccccc2)c1 + [H]    111.2
C-H   CNC(=O)c1cccc(Cc2c[c]ccc2)c1 + [H]    112.6
C-H   CNC(=O)c1c[c]cc(Cc2ccccc2)c1 + [H]    112.7
C-H   CNC(=O)c1cccc(Cc2[c]cccc2)c1 + [H]    112.7
C-H   CNC(=O)c1cc[c]c(Cc2ccccc2)c1 + [H]    112.8
C-H   CNC(=O)c1cccc(Cc2cc[c]cc2)c1 + [H]    113.0